Isomers, calculated (gas phase, 298.15 K)

**C11H11NO2 (±1 kJ/mol)**

{"isomer": "N#CC[C@H](O)/C=C\\Oc1ccccc1", "relative_enthalpy_kj_per_mol": 1}
{"isomer": "N#CC[C@H](O)/C=C/Oc1ccccc1", "relative_enthalpy_kj_per_mol": 0}

**C16H18N4O4 (±1.4 kJ/mol)**

{"isomer": "N#C[C@H]1C[C@@H]2OCC[C@@]2(NC(=O)CNc2ccc(C(=O)O)cc2)N1", "relative_enthalpy_kj_per_mol": 49}
{"isomer": "N#C[C@H]1C[C@H]2OCC[C@]2(NC(=O)CNc2ccc(C(=O)O)cc2)N1", "relative_enthalpy_kj_per_mol": 42}
{"isomer": "N#C[C@H]1C[C@H]2OCC[C@@]2(NC(=O)CNc2ccc(C(=O)O)cc2)N1", "relative_enthalpy_kj_per_mol": 1}
{"isomer": "N#C[C@H]1C[C@@H]2OCC[C@]2(NC(=O)CNc2ccc(C(=O)O)cc2)N1", "relative_enthalpy_kj_per_mol": 0}

**C8H9NO2 (±0.9 kJ/mol)**

{"isomer": "C#C[C@H](C=O)/C=C/NC(C)=O", "relative_enthalpy_kj_per_mol": 10}
{"isomer": "C#C[C@H](C=O)/C=C\\NC(C)=O", "relative_enthalpy_kj_per_mol": 0}

**C3H6N2O3 (±0.8 kJ/mol)**

{"isomer": "NC/C(O)=C\\[N+](=O)[O-]", "relative_enthalpy_kj_per_mol": 14}
{"isomer": "NC/C(O)=C/[N+](=O)[O-]", "relative_enthalpy_kj_per_mol": 0}

**C12H14O2 (±1 kJ/mol)**

{"isomer": "CC(=O)O/C=C/CCc1ccccc1", "relative_enthalpy_kj_per_mol": 8}
{"isomer": "CC(=O)O/C=C\\CCc1ccccc1", "relative_enthalpy_kj_per_mol": 0}

**C4H7F2NO (±1.5 kJ/mol)**

{"isomer": "CO/C(CF)=N/CF", "relative_enthalpy_kj_per_mol": 82}
{"isomer": "OC/C=N/CC(F)F", "relative_enthalpy_kj_per_mol": 47}
{"isomer": "N/C=C\\[C@H](O)C(F)F", "relative_enthalpy_kj_per_mol": 31}
{"isomer": "CN(CF)C(=O)CF", "relative_enthalpy_kj_per_mol": 5}
{"isomer": "N[C@H](CC=O)C(F)F", "relative_enthalpy_kj_per_mol": 0}
{"isomer": "CC(=N)OCC(F)F", "relative_enthalpy_kj_per_mol": 0}

**C9H21NSi (±0.9 kJ/mol)**

{"isomer": "C[Si](C)(C)[C@H]1CC[C@@H](CN)C1", "relative_enthalpy_kj_per_mol": 0}
{"isomer": "C[Si](C)(C)[C@H]1CC[C@H](CN)C1", "relative_enthalpy_kj_per_mol": 0}

**C6H11NO3S (±0.9 kJ/mol)**

{"isomer": "CN(/C=C\\C(=O)O)C[S@](C)=O", "relative_enthalpy_kj_per_mol": 16}
{"isomer": "CN(/C=C/C(=O)O)C[S@](C)=O", "relative_enthalpy_kj_per_mol": 0}